# Calculated effects of one substituent (gas phase, 298.15 K, from a machine-learned potential, ±0.5 kcal/mol)

## Bond dissociation enthalpy

substituent: molecule; product; bond dissociation enthalpy (kcal/mol)
fluoro: O=[N+]([O-])c1nc(F)cs1; O=[N+]([O-])c1nc(F)[c]s1 + [H]; 120.6
methylthio: CSc1csc([N+](=O)[O-])n1; CSc1[c]sc([N+](=O)[O-])n1 + [H]; 119.2
formyl: O=Cc1csc([N+](=O)[O-])n1; O=Cc1[c]sc([N+](=O)[O-])n1 + [H]; 120.1
methoxy: COc1csc([N+](=O)[O-])n1; COc1[c]sc([N+](=O)[O-])n1 + [H]; 120.2
H: O=[N+]([O-])c1nccs1; O=[N+]([O-])c1nc[c]s1 + [H]; 118.5

acetoxy: CC(=O)OCC(N)CC#N; CC(=O)OCC([NH])CC#N + [H]; 101.5
dimethylamino: CN(C)CC(N)CC#N; CN(C)CC([NH])CC#N + [H]; 101.4
fluoro: N#CCC(N)CF; N#CCC([NH])CF + [H]; 101.8
cyano: N#CCC(N)CC#N; N#CCC([NH])CC#N + [H]; 102.4
benzyl: N#CCC(N)CCc1ccccc1; N#CCC([NH])CCc1ccccc1 + [H]; 101.5

## Proton affinity

substituent: molecule; product; proton affinity (kcal/mol)
formyl: Nc1cnc(C=O)nc1; Nc1cnc(C=O)[nH+]c1; 219.3
carboxy: Nc1cnc(C(=O)O)nc1; Nc1cnc(C(=O)O)[nH+]c1; 218.7
methylthio: CSc1ncc(N)cn1; CSc1ncc(N)c[nH+]1; 223.0
methoxycarbonyl: COC(=O)c1ncc(N)cn1; COC(=O)c1ncc(N)c[nH+]1; 224.5
vinyl: C=Cc1ncc(N)cn1; C=Cc1ncc(N)c[nH+]1; 223.6